**Computed bond dissociation enthalpies (gas phase, 298.15 K, some bonds left out, ±1.8 kJ/mol)**

CC(C)CC=[N+]=[N-]:

{"bond": "C-H", "radicals_formed": "[CH2]C(C)CC=[N+]=[N-] + hydrogen atom ([H])", "bond_dissociation_enthalpy_kj_per_mol": 426.0}
{"bond": "C-H", "radicals_formed": "C[C](C)CC=[N+]=[N-] + hydrogen atom ([H])", "bond_dissociation_enthalpy_kj_per_mol": 407.0}
{"bond": "C-H", "radicals_formed": "CC(C)C[C]=[N+]=[N-] + hydrogen atom ([H])", "bond_dissociation_enthalpy_kj_per_mol": 397.9}
{"bond": "C-C", "radicals_formed": "methyl radical ([CH3]) + C[CH]CC=[N+]=[N-]", "bond_dissociation_enthalpy_kj_per_mol": 372.8}
{"bond": "C-C", "radicals_formed": "[CH2]C(C)C + [CH]=[N+]=[N-]", "bond_dissociation_enthalpy_kj_per_mol": 362.3}
{"bond": "C-H", "radicals_formed": "CC(C)[CH]C=[N+]=[N-] + hydrogen atom ([H])", "bond_dissociation_enthalpy_kj_per_mol": 309.9}
{"bond": "C-C", "radicals_formed": "isopropyl radical (C[CH]C) + [CH2]C=[N+]=[N-]", "bond_dissociation_enthalpy_kj_per_mol": 293.4}

CC(C=O)=[N+]=[N-]:

{"bond": "C-C", "radicals_formed": "methyl radical ([CH3]) + [N-]=[N+]=[C]C=O", "bond_dissociation_enthalpy_kj_per_mol": 407.5}
{"bond": "C-H", "radicals_formed": "[CH2]C(C=O)=[N+]=[N-] + hydrogen atom ([H])", "bond_dissociation_enthalpy_kj_per_mol": 374.6}

CC(CC#N)=[N+]=[N-]:

{"bond": "C-C", "radicals_formed": "[CH2]C(C)=[N+]=[N-] + [C]#N", "bond_dissociation_enthalpy_kj_per_mol": 372.7}
{"bond": "C-C", "radicals_formed": "methyl radical ([CH3]) + N#CC[C]=[N+]=[N-]", "bond_dissociation_enthalpy_kj_per_mol": 364.1}
{"bond": "C-H", "radicals_formed": "[CH2]C(CC#N)=[N+]=[N-] + hydrogen atom ([H])", "bond_dissociation_enthalpy_kj_per_mol": 312.7}
{"bond": "C-H", "radicals_formed": "CC([CH]C#N)=[N+]=[N-] + hydrogen atom ([H])", "bond_dissociation_enthalpy_kj_per_mol": 310.9}

CC(CC(=O)O)=[N+]=[N-]:

{"bond": "C-O", "radicals_formed": "CC(C[C]=O)=[N+]=[N-] + hydroxyl radical ([OH])", "bond_dissociation_enthalpy_kj_per_mol": 453.8}
{"bond": "C-C", "radicals_formed": "methyl radical ([CH3]) + [N-]=[N+]=[C]CC(=O)O", "bond_dissociation_enthalpy_kj_per_mol": 361.3}
{"bond": "C-H", "radicals_formed": "CC([CH]C(=O)O)=[N+]=[N-] + hydrogen atom ([H])", "bond_dissociation_enthalpy_kj_per_mol": 311.4}
{"bond": "C-H", "radicals_formed": "[CH2]C(CC(=O)O)=[N+]=[N-] + hydrogen atom ([H])", "bond_dissociation_enthalpy_kj_per_mol": 310.8}
{"bond": "C-C", "radicals_formed": "[CH2]C(C)=[N+]=[N-] + O=[C]O", "bond_dissociation_enthalpy_kj_per_mol": 261.1}

CC(CN)=[N+]=[N-]:

{"bond": "N-H", "radicals_formed": "CC(C[NH])=[N+]=[N-] + hydrogen atom ([H])", "bond_dissociation_enthalpy_kj_per_mol": 421.1}
{"bond": "C-C", "radicals_formed": "methyl radical ([CH3]) + [N-]=[N+]=[C]CN", "bond_dissociation_enthalpy_kj_per_mol": 355.4}
{"bond": "C-H", "radicals_formed": "[CH2]C(CN)=[N+]=[N-] + hydrogen atom ([H])", "bond_dissociation_enthalpy_kj_per_mol": 306.0}
{"bond": "C-H", "radicals_formed": "CC([CH]N)=[N+]=[N-] + hydrogen atom ([H])", "bond_dissociation_enthalpy_kj_per_mol": 272.9}
{"bond": "C-N", "radicals_formed": "[CH2]C(C)=[N+]=[N-] + amino radical ([NH2])", "bond_dissociation_enthalpy_kj_per_mol": 236.2}